Bond lengths and angles, computed (isolated molecules, atoms numbered as in the SMILES, hydrogens last)

**COCNCC(=O)OC**

bond: length (Å)
C1-O2: 1.415
O2-C3: 1.417
C3-N4: 1.437
N4-C5: 1.446
C5-C6: 1.514
C6=O7: 1.206
C6-O8: 1.337
O8-C9: 1.432

angle: value (degrees)
C1-O2-C3: 112.8
O2-C3-N4: 116.1
C3-N4-C5: 113.2
N4-C5-C6: 113.9
C5-C6-O7: 124.1
C5-C6-O8: 111.9
O7-C6-O8: 123.9
C6-O8-C9: 114.5

**O=C(O)CC(F)F**

bond: length (Å)
O1=C2: 1.202
C2-O3: 1.344
C2-C4: 1.504
C4-C5: 1.505
C5-F6: 1.357
C5-F7: 1.358

angle: value (degrees)
O1-C2-O3: 123.4
O1-C2-C4: 125.1
O3-C2-C4: 111.5
C2-C4-C5: 111.3
C4-C5-F6: 109.6
C4-C5-F7: 109.1
F6-C5-F7: 107.2

**O=C(Nc1cncnn1)N[C@H]1C[C@H]2CCNC[C@@H]2C1**

bond: length (Å)
O1=C2: 1.217
C2-N3: 1.413
N3-C4: 1.370
C4:C5: 1.418
C5:N6: 1.306
N6:C7: 1.352
C7:N8: 1.315
N8:N9: 1.341
C2-N10: 1.341
N10-C11: 1.452
C11-C12: 1.545
C12-C13: 1.523
C13-C14: 1.515
C14-C15: 1.534
C15-N16: 1.461
N16-C17: 1.464
C17-C18: 1.519
C18-C19: 1.523
N9:C4: 1.325
C19-C11: 1.552
C18-C13: 1.526

angle: value (degrees)
O1-C2-N3: 118.0
O1-C2-N10: 125.5
N3-C2-N10: 116.5
C2-N3-C4: 131.5
N3-C4-C5: 119.0
N3-C4-N9: 120.6
C5-C4-N9: 120.4
C4-C5-N6: 120.9
C5-N6-C7: 115.0
N6-C7-N8: 126.4
C7-N8-N9: 118.5
N8-N9-C4: 118.7
C2-N10-C11: 120.2
N10-C11-C12: 109.7

**O=C(Nc1cncnn1)N[C@H]1C[C@@H]2CCNC[C@H]2C1**

bond: length (Å)
O1=C2: 1.219
C2-N3: 1.413
N3-C4: 1.370
C4:C5: 1.417
C5:N6: 1.306
N6:C7: 1.352
C7:N8: 1.315
N8:N9: 1.341
C2-N10: 1.340
N10-C11: 1.456
C11-C12: 1.556
C12-C13: 1.525
C13-C14: 1.515
C14-C15: 1.533
C15-N16: 1.462
N16-C17: 1.464
C17-C18: 1.518
C18-C19: 1.522
N9:C4: 1.325
C19-C11: 1.545
C18-C13: 1.527

angle: value (degrees)
O1-C2-N3: 117.6
O1-C2-N10: 126.0
N3-C2-N10: 116.3
C2-N3-C4: 131.7
N3-C4-C5: 119.1
N3-C4-N9: 120.5
C5-C4-N9: 120.4
C4-C5-N6: 120.9
C5-N6-C7: 115.0
N6-C7-N8: 126.4
C7-N8-N9: 118.5
N8-N9-C4: 118.8
C2-N10-C11: 121.9
N10-C11-C12: 114.6

**O=C(Nc1cncnn1)N[C@H]1C[C@@H]2CCNC[C@@H]2C1**

bond: length (Å)
O1=C2: 1.218
C2-N3: 1.414
N3-C4: 1.369
C4:C5: 1.418
C5:N6: 1.306
N6:C7: 1.352
C7:N8: 1.315
N8:N9: 1.341
C2-N10: 1.339
N10-C11: 1.454
C11-C12: 1.545
C12-C13: 1.526
C13-C14: 1.529
C14-C15: 1.519
C15-N16: 1.458
N16-C17: 1.457
C17-C18: 1.521
C18-C19: 1.533
N9:C4: 1.325
C19-C11: 1.544
C18-C13: 1.536

angle: value (degrees)
O1-C2-N3: 117.9
O1-C2-N10: 125.6
N3-C2-N10: 116.5
C2-N3-C4: 131.6
N3-C4-C5: 119.1
N3-C4-N9: 120.5
C5-C4-N9: 120.4
C4-C5-N6: 120.9
C5-N6-C7: 115.0
N6-C7-N8: 126.4
C7-N8-N9: 118.5
N8-N9-C4: 118.8
C2-N10-C11: 120.4
N10-C11-C12: 113.0